# Calculated bonds broken and formed (isolated molecules, 298.15 K, bond dissociation enthalpies in kJ/mol, machine-learned potential, ±2 kJ/mol)

OB(O)c1ccnnn1 + hydrogen chloride (Cl) → OB(O)c1nnncc1Cl + hydrogen ([H][H]); broken C-H in OB(O)c1ccnnn1 436, Cl-H in hydrogen chloride (Cl) 431; formed C-Cl in OB(O)c1nnncc1Cl 357, H-H in hydrogen ([H][H]) 435; ΔH 867 - 792 = 75 kJ/mol